**Reaction enthalpies from bond strengths (computed, gas phase, 298.15 K, bond dissociation enthalpies in kcal/mol, ±0.5 kcal/mol)**

C#Cc1ccc(CN)nc1 + methane (C) -> C#Cc1ccc(CC)nc1 + ammonia (N)
Broken: C-N in C#Cc1ccc(CN)nc1 73.7, C-H in methane (C) 104.7
Formed: C-C in C#Cc1ccc(CC)nc1 78.0, N-H in ammonia (N) 107.2
ΔH = 178.4 - 185.2 = -6.8 kcal/mol

O=C(NC(S)S)c1ccccc1 + hydrogen ([H][H]) -> SCS + carbamoylbenzene (NC(=O)c1ccccc1)
Broken: C-N in O=C(NC(S)S)c1ccccc1 85.4, H-H in hydrogen ([H][H]) 104.1
Formed: C-H in SCS 90.6, N-H in carbamoylbenzene (NC(=O)c1ccccc1) 110.4
ΔH = 189.5 - 201.0 = -11.5 kcal/mol